Computed electron affinities of radicals (gas phase, 298.15 K, machine-learned potential, ±0.019 eV)

| radical | anion | electron affinity (eV) |
| --- | --- | --- |
| CCC=CB([O])O | CCC=CB([O-])O | 3.051 |